Conformers, calculated (gas phase, atoms numbered as in the SMILES, hydrogens last, from a machine-learned potential, ±0.004 eV):

**CP(C)[N@@]1C[C@@H]1N**

| conformer | shape | ΔE (eV) |
| --- | --- | --- |
| 1 | C1-P2-N4-C5 94°; C5-C6-N7-H17 -152° | 0.000 |
| 2 | C1-P2-N4-C5 -165°; C5-C6-N7-H17 -38° | 0.052 |

**CP(C)[N@@]1C[C@@H]1S**

| conformer | shape | ΔE (eV) |
| --- | --- | --- |
| 1 | C1-P2-N4-C5 98°; C5-C6-S7-H17 95° | 0.000 |
| 2 | C1-P2-N4-C5 97°; C5-C6-S7-H17 -39° | 0.004 |

**CP(C)[N@@]1C[C@H]1S**

| conformer | shape | ΔE (eV) |
| --- | --- | --- |
| 1 | C1-P2-N4-C5 -163°; C5-C6-S7-H17 24° | 0.000 |
| 2 | C1-P2-N4-C5 -167°; C5-C6-S7-H17 -130° | 0.054 |
| 3 | C1-P2-N4-C5 -160°; C5-C6-S7-H17 -99° | 0.167 |
| 4 | C1-P2-N4-C5 -53°; C5-C6-S7-H17 11° | 0.171 |

**CP(C)[N@@]1C[C@@H]1c1cccs1**

| conformer | shape | ΔE (eV) |
| --- | --- | --- |
| 1 | C1-P2-N4-C5 101°; C5-C6-C7-C8 -63° | 0.000 |
| 2 | C1-P2-N4-C5 97°; C5-C6-C7-C8 -65° | 0.000 |
| 3 | C1-P2-N4-C5 102°; C5-C6-C7-C8 34° | 0.036 |
| 4 | C1-P2-N4-C5 -16°; C5-C6-C7-C8 -67° | 0.066 |
| 5 | C1-P2-N4-C5 97°; C5-C6-C7-C8 -140° | 0.067 |

**CP(C)[N@@]1C[C@H]1c1cccs1**

| conformer | shape | ΔE (eV) |
| --- | --- | --- |
| 1 | C1-P2-N4-C5 -159°; C5-C6-C7-C8 170° | 0.000 |
| 2 | C1-P2-N4-C5 -163°; C5-C6-C7-C8 166° | 0.000 |
| 3 | C1-P2-N4-C5 -169°; C5-C6-C7-C8 -21° | 0.003 |
| 4 | C1-P2-N4-C5 -61°; C5-C6-C7-C8 -22° | 0.088 |

**CS(=O)(=O)[C@@H]1C[N@@]1B(O)O**

| conformer | shape | ΔE (eV) |
| --- | --- | --- |
| 1 | C1-S2-C5-C6 133°; C6-N7-B8-O9 124°; N7-B8-O9-H17 175°; N7-B8-O10-H18 -1° | 0.000 |
| 2 | C1-S2-C5-C6 131°; C6-N7-B8-O9 133°; N7-B8-O9-H17 176°; N7-B8-O10-H18 -175° | 0.122 |
| 3 | C1-S2-C5-C6 -92°; C6-N7-B8-O9 116°; N7-B8-O9-H17 173°; N7-B8-O10-H18 -4° | 0.143 |
| 4 | C1-S2-C5-C6 35°; C6-N7-B8-O9 -52°; N7-B8-O9-H17 -176°; N7-B8-O10-H18 175° | 0.235 |
| 5 | C1-S2-C5-C6 -89°; C6-N7-B8-O9 131°; N7-B8-O9-H17 174°; N7-B8-O10-H18 -175° | 0.260 |